# Tautomeric equilibria, computed (gas phase, 298.15 K, ±2 kJ/mol)

tautomer A               tautomer B            ΔH (A to B) (kJ/mol)  ΔG (A to B) (kJ/mol)  B at equilibrium (%)
CC(C)C(C(=O)O)=C(O)O     CC(C)C(C(=O)O)C(=O)O  -34                   -36                   >99
C=C(O)NCSCC#N            CC(=O)NCSCC#N         -113                  -112                  >99
CC(O)=NCSCC#N            CC(=O)NCSCC#N         -58                   -58                   >99
C=C(O)OC=CCF             CC(=O)OC=CCF          -109                  -111                  >99
CC(O)=Cc1ncccc1C(F)F     CC(=O)Cc1ncccc1C(F)F  5                     2                     35
C=C(O)Cc1ncccc1C(F)F     CC(=O)Cc1ncccc1C(F)F  -43                   -47                   >99
CC(=O)C=C1NC=CC=C1C(F)F  CC(=O)Cc1ncccc1C(F)F  -12                   -13                   >99
C=C(O)C=C1NC=CC=C1C(F)F  CC(=O)Cc1ncccc1C(F)F  -107                  -109                  >99